Reaction energies (computed, gas phase, 298.15 K, machine-learned potential, ±3 kJ/mol):

reaction	type	heat of reaction (kJ/mol)	ΔG (kJ/mol)	log10 K
NCC1CC(Cl)(Cl)OC1=O + Cl ⇌ NCC1CC(Cl)OC1=O + ClCl	reverse of the chlorination of a saturated carbon	108	106	-18.5
CC1CC(Cl)OC1=O + CN ⇌ NCC1CC(Cl)OC1=O + C	reverse of the exchange of groups with methane	-26	-17	3.0
NCC1C=COC1=O + Cl ⇌ NCC1CC(Cl)OC1=O	reverse of the loss of hydrogen chloride	-71	-25	4.4
NCC1CC(O)OC1=O + Cl ⇌ NCC1CC(Cl)OC1=O + O	reverse of the exchange of chlorine for hydroxyl	15	9	-1.7
NCC1C(=O)OC(Cl)C1Cl + Cl ⇌ NCC1CC(Cl)OC1=O + ClCl	reverse of the chlorination of a saturated carbon	111	108	-19.0
NCC1(Cl)CC(F)OC1=O + Cl ⇌ NCC1CC(F)OC1=O + ClCl	reverse of the chlorination of a saturated carbon	109	107	-18.7
CC1CC(F)OC1=O + CN ⇌ NCC1CC(F)OC1=O + C	reverse of the exchange of groups with methane	-26	-17	3.0
NCC1CC(F)(Cl)OC1=O + Cl ⇌ NCC1CC(F)OC1=O + ClCl	reverse of the chlorination of a saturated carbon	119	117	-20.4
CC1CC(N)C(=O)O1 + CN ⇌ NCC1CC(N)C(=O)O1 + C	reverse of the exchange of groups with methane	-22	-14	2.4
NCC1OC(=O)C(N)C1Cl + Cl ⇌ NCC1CC(N)C(=O)O1 + ClCl	reverse of the chlorination of a saturated carbon	118	114	-20.0
NCC1CC(N)(Cl)C(=O)O1 + Cl ⇌ NCC1CC(N)C(=O)O1 + ClCl	reverse of the chlorination of a saturated carbon	138	134	-23.5
NCC1CC(=O)C(=O)O1 + [H][H] ⇌ NCC1CC(O)C(=O)O1	reverse of the loss of hydrogen from the alcohol	-90	-54	9.4
CC1CC(O)C(=O)O1 + CN ⇌ NCC1CC(O)C(=O)O1 + C	reverse of the exchange of groups with methane	-21	-12	2.1
NCC1OC(=O)C(O)C1Cl + Cl ⇌ NCC1CC(O)C(=O)O1 + ClCl	reverse of the chlorination of a saturated carbon	120	118	-20.6
NCC1C=CC(=O)O1 + O ⇌ NCC1CC(O)C(=O)O1	reverse of the loss of water	-28	19	-3.4
NC(Cl)C1CC(O)C(=O)O1 + Cl ⇌ NCC1CC(O)C(=O)O1 + ClCl	reverse of the chlorination of a saturated carbon	142	138	-24.2